Conformers, computed (gas phase, atoms numbered as in the SMILES, hydrogens last, ±0.4 kJ/mol):

**ON[C@@H]1CCCCS1**

| conformer | shape | relative energy (kJ/mol) |
| --- | --- | --- |
| 1 | H9-O1-N2-C3 -123°; O1-N2-C3-C4 67°; N2 on C3 equatorial | 0.0 |
| 2 | H9-O1-N2-C3 124°; O1-N2-C3-C4 -74°; N2 on C3 equatorial | 0.3 |
| 3 | H9-O1-N2-C3 117°; O1-N2-C3-C4 48°; N2 on C3 equatorial | 5.3 |
| 4 | H9-O1-N2-C3 126°; O1-N2-C3-C4 -77° | 8.0 |
| 5 | H9-O1-N2-C3 -53°; O1-N2-C3-C4 178° | 12.1 |

**ON[C@@H]1CCCN[C@@H]1/C(F)=N\c1nnc[nH]1**

| conformer | shape | relative energy (kJ/mol) |
| --- | --- | --- |
| 1 | H17-O1-N2-C3 -124°; O1-N2-C3-C4 -159°; N7-C8-C9-F10 -33°; C9-N11-C12-N13 16°; N2 on C3 axial; C9 on C8 equatorial | 0.0 |
| 2 | H17-O1-N2-C3 -121°; O1-N2-C3-C4 63°; N7-C8-C9-F10 -47°; C9-N11-C12-N13 29°; N2 on C3 equatorial; C9 on C8 axial; hydrogen bond N2-H···N13 2.21 Å | 6.7 |
| 3 | H17-O1-N2-C3 127°; O1-N2-C3-C4 -69°; N7-C8-C9-F10 -39°; C9-N11-C12-N13 20°; N2 on C3 axial; C9 on C8 equatorial | 8.4 |
| 4 | H17-O1-N2-C3 -122°; O1-N2-C3-C4 -67°; N7-C8-C9-F10 -102°; C9-N11-C12-N13 -26°; N2 on C3 equatorial; C9 on C8 axial; hydrogen bond N7-H···N13 2.20 Å | 8.4 |

**ON[C@@H]1CCCN[C@H]1/C(F)=N/c1nnc[nH]1**

| conformer | shape | relative energy (kJ/mol) |
| --- | --- | --- |
| 1 | H17-O1-N2-C3 124°; O1-N2-C3-C4 52°; N7-C8-C9-F10 65°; C9-N11-C12-N13 -3°; N2 on C3 equatorial; C9 on C8 equatorial | 0.0 |
| 2 | H17-O1-N2-C3 114°; O1-N2-C3-C4 175°; N7-C8-C9-F10 69°; C9-N11-C12-N13 -10°; N2 on C3 equatorial; C9 on C8 equatorial | 1.2 |
| 3 | H17-O1-N2-C3 124°; O1-N2-C3-C4 -176°; N7-C8-C9-F10 63°; C9-N11-C12-N13 -1°; N2 on C3 axial; C9 on C8 axial | 2.3 |
| 4 | H17-O1-N2-C3 125°; O1-N2-C3-C4 -71°; N7-C8-C9-F10 65°; C9-N11-C12-N13 -2°; N2 on C3 equatorial; C9 on C8 equatorial | 5.3 |
| 5 | H17-O1-N2-C3 126°; O1-N2-C3-C4 -68°; N7-C8-C9-F10 -49°; C9-N11-C12-N13 1°; N2 on C3 axial; C9 on C8 axial | 9.7 |

**ON[C@@H]1CCCN[C@H]1/C(F)=N\c1nnc[nH]1**

| conformer | shape | relative energy (kJ/mol) |
| --- | --- | --- |
| 1 | H17-O1-N2-C3 -120°; O1-N2-C3-C4 -63°; N7-C8-C9-F10 88°; C9-N11-C12-N13 33°; N2 on C3 equatorial; C9 on C8 equatorial | 0.0 |
| 2 | H17-O1-N2-C3 -125°; O1-N2-C3-C4 -50°; N7-C8-C9-F10 106°; C9-N11-C12-N13 25°; N2 on C3 axial; C9 on C8 axial; hydrogen bond N7-H···N13 2.16 Å | 3.9 |
| 3 | H17-O1-N2-C3 51°; O1-N2-C3-C4 -173°; N7-C8-C9-F10 83°; C9-N11-C12-N13 43°; N2 on C3 equatorial; C9 on C8 equatorial | 9.8 |

**ON[C@@H]1CCCO[C@H]1Oc1cnnc(B(O)O)c1**

| conformer | shape | relative energy (kJ/mol) |
| --- | --- | --- |
| 1 | H19-O1-N2-C3 126°; O1-N2-C3-C4 -70°; O7-C8-O9-C10 -73°; C8-O9-C10-C11 7°; N13-C14-B15-O16 180°; N2 on C3 equatorial; O9 on C8 equatorial; hydrogen bond O17-H···N13 2.22 Å | 0.0 |
| 2 | H19-O1-N2-C3 129°; O1-N2-C3-C4 53°; O7-C8-O9-C10 -72°; C8-O9-C10-C11 -176°; N13-C14-B15-O16 0°; N2 on C3 equatorial; O9 on C8 equatorial; hydrogen bond O16-H···N13 2.21 Å | 3.8 |
| 3 | H19-O1-N2-C3 -126°; O1-N2-C3-C4 69°; O7-C8-O9-C10 60°; C8-O9-C10-C11 168°; N13-C14-B15-O16 -178°; N2 on C3 equatorial; O9 on C8 equatorial; hydrogen bond O17-H···N13 2.22 Å | 9.3 |
| 4 | H19-O1-N2-C3 125°; O1-N2-C3-C4 55°; O7-C8-O9-C10 69°; C8-O9-C10-C11 154°; N13-C14-B15-O16 1°; N2 on C3 equatorial; O9 on C8 equatorial; hydrogen bond O16-H···N13 2.21 Å | 12.7 |
| 5 | H19-O1-N2-C3 -115°; O1-N2-C3-C4 -156°; O7-C8-O9-C10 65°; C8-O9-C10-C11 -20°; N13-C14-B15-O16 0°; N2 on C3 equatorial; O9 on C8 equatorial; hydrogen bond O16-H···N13 2.23 Å | 13.2 |

**ON[C@@H]1CCCOC[C@@H]2C[C@@]21[C@@H](O)C(F)(F)OB(O)c1nnsn1**

| conformer | shape | relative energy (kJ/mol) |
| --- | --- | --- |
| 1 | H25-O1-N2-C3 -102°; O1-N2-C3-C4 -59°; C10-C11-C12-O13 152°; C11-C12-O13-H40 -174°; C11-C12-C14-F15 171°; hydrogen bond O1-H···N24 2.03 Å | 0.0 |
| 2 | H25-O1-N2-C3 -123°; O1-N2-C3-C4 -58°; C10-C11-C12-O13 19°; C11-C12-O13-H40 84°; C11-C12-C14-F15 -180°; hydrogen bond O19-H···O7 1.91 Å | 11.9 |
| 3 | H25-O1-N2-C3 -122°; O1-N2-C3-C4 -56°; C10-C11-C12-O13 -59°; C11-C12-O13-H40 47°; C11-C12-C14-F15 60°; hydrogen bond N2-H···O7 1.99 Å | 12.5 |
| 4 | H25-O1-N2-C3 -124°; O1-N2-C3-C4 -57°; C10-C11-C12-O13 16°; C11-C12-O13-H40 78°; C11-C12-C14-F15 167°; hydrogen bond O19-H···N21 2.26 Å | 13.0 |
| 5 | H25-O1-N2-C3 -49°; O1-N2-C3-C4 62°; C10-C11-C12-O13 27°; C11-C12-O13-H40 -178°; C11-C12-C14-F15 -52°; hydrogen bond O19-H···N21 2.25 Å | 38.2 |